## Reaction enthalpies from bond strengths, computed (isolated molecules, 298.15 K, bond dissociation enthalpies in kcal/mol, from a machine-learned potential, ±0.6 kcal/mol)

CCc1ccncc1OC(C)=O + CCl → CCc1ccncc1C + CC(=O)OCl: ΔH 33.3 kcal/mol
  broken: C-O in CCc1ccncc1OC(C)=O 100.2, C-Cl in CCl 83.6
  formed: C-C in CCc1ccncc1C 103.5, O-Cl in CC(=O)OCl 47.0